Computed enthalpies of homolysis (gas phase, 298.15 K, some bonds left out, machine-learned potential, ±0.6 kcal/mol)

CC(C)c1cnsn1

bond,radicals formed,enthalpy of homolysis (kcal/mol)
C-C,C[CH]C + [c]1cnsn1,103.5
C-H,[CH2]C(C)c1cnsn1 + [H],101.8
C-H,C[C](C)c1cnsn1 + [H],85.7
C-H,CC(C)c1[c]nsn1 + [H],112.1

CC(C)c1csnn1

bond,radicals formed,enthalpy of homolysis (kcal/mol)
C-C,[CH3] + C[CH]c1csnn1,78.7
C-C,C[CH]C + [c]1csnn1,107.1
C-H,[CH2]C(C)c1csnn1 + [H],102.7
C-H,C[C](C)c1csnn1 + [H],87.0
C-H,CC(C)c1[c]snn1 + [H],118.7

CC(C)c1n[nH]nc1F

bond,radicals formed,enthalpy of homolysis (kcal/mol)
C-C,[CH3] + C[CH]c1n[nH]nc1F,78.7
C-C,C[CH]C + Fc1[c]n[nH]n1,111.6
C-F,CC(C)c1[c]n[nH]n1 + [F],129.3
C-H,[CH2]C(C)c1n[nH]nc1F + [H],102.6
C-H,C[C](C)c1n[nH]nc1F + [H],87.8
N-H,CC(C)C1=N[N]N=C1F + [H],104.4

CC(C)c1nc(C=COC(F)(F)F)nnc1S

bond,radicals formed,enthalpy of homolysis (kcal/mol)
C-C,C[CH]C + FC(F)(F)OC=Cc1n[c]c(S)nn1,97.7
C-C,CC(C)c1n[c]nnc1S + [CH]=COC(F)(F)F,120.8
C-O,[CH]=Cc1nnc(S)c(C(C)C)n1 + [O]C(F)(F)F,111.2
C-O,CC(C)c1nc(C=C[O])nnc1S + F[C](F)F,75.9
C-F,CC(C)c1nc(C=CO[C](F)F)nnc1S + [F],127.8
C-S,CC(C)c1[c]nnc(C=COC(F)(F)F)n1 + [SH],86.0
C-H,[CH2]C(C)c1nc(C=COC(F)(F)F)nnc1S + [H],102.7
C-H,C[C](C)c1nc(C=COC(F)(F)F)nnc1S + [H],88.2
C-H,CC(C)c1nc([C]=COC(F)(F)F)nnc1S + [H],116.8
C-H,CC(C)c1nc(C=[C]OC(F)(F)F)nnc1S + [H],114.0
S-H,CC(C)c1nc(C=COC(F)(F)F)nnc1[S] + [H],86.3

CC(C)c1nc(S(C)(=O)=O)cc(C(N)=O)c1NOC(F)(F)F

bond,radicals formed,enthalpy of homolysis (kcal/mol)
C-C,[CH3] + C[CH]c1nc(S(C)(=O)=O)cc(C(N)=O)c1NOC(F)(F)F,76.7
C-C,C[CH]C + CS(=O)(=O)c1cc(C(N)=O)c(NOC(F)(F)F)[c]n1,97.2
C-S,CC(C)c1n[c]cc(C(N)=O)c1NOC(F)(F)F + C[S](=O)=O,76.7
C-S,CC(C)c1nc([S](=O)=O)cc(C(N)=O)c1NOC(F)(F)F + [CH3],73.5
C-C,CC(C)c1nc(S(C)(=O)=O)c[c]c1NOC(F)(F)F + N[C]=O,100.9
C-N,CC(C)c1nc(S(C)(=O)=O)cc([C]=O)c1NOC(F)(F)F + [NH2],102.3
C-N,CC(C)c1[c]c(C(N)=O)cc(S(C)(=O)=O)n1 + [NH]OC(F)(F)F,87.8
N-O,CC(C)c1nc(S(C)(=O)=O)cc(C(N)=O)c1[NH] + [O]C(F)(F)F,51.8
C-O,CC(C)c1nc(S(C)(=O)=O)cc(C(N)=O)c1N[O] + F[C](F)F,69.8
C-F,CC(C)c1nc(S(C)(=O)=O)cc(C(N)=O)c1NO[C](F)F + [F],127.6
C-H,[CH2]C(C)c1nc(S(C)(=O)=O)cc(C(N)=O)c1NOC(F)(F)F + [H],102.3
C-H,C[C](C)c1nc(S(C)(=O)=O)cc(C(N)=O)c1NOC(F)(F)F + [H],90.2
C-H,[CH2]S(=O)(=O)c1cc(C(N)=O)c(NOC(F)(F)F)c(C(C)C)n1 + [H],104.8
C-H,CC(C)c1nc(S(C)(=O)=O)[c]c(C(N)=O)c1NOC(F)(F)F + [H],112.9
N-H,CC(C)c1nc(S(C)(=O)=O)cc(C([NH])=O)c1NOC(F)(F)F + [H],113.5
N-H,CC(C)c1nc(S(C)(=O)=O)cc(C(N)=O)c1[N]OC(F)(F)F + [H],83.4

CC(C)c1ncc(CCC(C=O)c2cccc3c2CCC3)s1

bond,radicals formed,enthalpy of homolysis (kcal/mol)
C-C,[CH3] + C[CH]c1ncc(CCC(C=O)c2cccc3c2CCC3)s1,75.4
C-C,C[CH]C + O=CC(CCc1cn[c]s1)c1cccc2c1CCC2,102.7
C-C,CC(C)c1nc[c]s1 + [CH2]CC(C=O)c1cccc2c1CCC2,111.1
C-C,[CH2]c1cnc(C(C)C)s1 + [CH2]C(C=O)c1cccc2c1CCC2,78.4
C-C,[CH2]Cc1cnc(C(C)C)s1 + O=C[CH]c1cccc2c1CCC2,74.9
C-C,CC(C)c1ncc(CC[CH]c2cccc3c2CCC3)s1 + [CH]=O,72.8
C-C,CC(C)c1ncc(CC[CH]C=O)s1 + [c]1cccc2c1CCC2,95.4
C-H,[CH2]C(C)c1ncc(CCC(C=O)c2cccc3c2CCC3)s1 + [H],102.8
C-H,C[C](C)c1ncc(CCC(C=O)c2cccc3c2CCC3)s1 + [H],82.8
C-H,CC(C)c1n[c]c(CCC(C=O)c2cccc3c2CCC3)s1 + [H],114.5
C-H,CC(C)c1ncc([CH]CC(C=O)c2cccc3c2CCC3)s1 + [H],88.0
C-H,CC(C)c1ncc(C[CH]C(C=O)c2cccc3c2CCC3)s1 + [H],99.2
C-H,CC(C)c1ncc(CC[C](C=O)c2cccc3c2CCC3)s1 + [H],84.8
C-H,CC(C)c1ncc(CCC([C]=O)c2cccc3c2CCC3)s1 + [H],89.2
C-H,CC(C)c1ncc(CCC(C=O)c2[c]ccc3c2CCC3)s1 + [H],111.7
C-H,CC(C)c1ncc(CCC(C=O)c2c[c]cc3c2CCC3)s1 + [H],112.6
C-H,CC(C)c1ncc(CCC(C=O)c2cc[c]c3c2CCC3)s1 + [H],112.7
C-H,CC(C)c1ncc(CCC(C=O)c2cccc3c2[CH]CC3)s1 + [H],87.2
C-H,CC(C)c1ncc(CCC(C=O)c2cccc3c2C[CH]C3)s1 + [H],97.7
C-H,CC(C)c1ncc(CCC(C=O)c2cccc3c2CC[CH]3)s1 + [H],87.8